Proton affinities, calculated (isolated molecules, 298.15 K, ±2 kJ/mol):

CNC(C)c1conn1

ion formed,atom,proton affinity (kJ/mol)
C[NH2+]C(C)c1conn1,N,927.0
CNC(C)c1con[nH+]1,N,853.8
CNC(C)c1co[nH+]n1,N,808.6

N#CC(N)C(=O)NCN

ion formed,atom,proton affinity (kJ/mol)
N#CC(N)C(=O)NC[NH3+],N,904.2
N#CC(N)C(=[OH+])NCN,O,896.1
N#CC([NH3+])C(=O)NCN,N,880.0
[NH+]#CC(N)C(=O)NCN,N,805.1

C#CC=CCC(=O)O

ion formed,atom,proton affinity (kJ/mol)
C#CC=CCC(O)=[OH+],O,829.0

C1CC2CCNCC2C1

ion formed,atom,proton affinity (kJ/mol)
C1CC2CC[NH2+]CC2C1,N,960.7

C=CC(N)C(=O)NCS

ion formed,atom,proton affinity (kJ/mol)
C=CC([NH3+])C(=O)NCS,N,924.5
C=CC(N)C(=[OH+])NCS,O,914.6